# Tautomers, calculated (isolated molecules, 298.15 K, machine-learned potential, ±0.7 kcal/mol)

tautomer A: tautomer B; ΔH (A to B) (kcal/mol); ΔG (A to B) (kcal/mol); B at equilibrium (%)
Nc1ccc(C(O)C=CC(=O)C2CC2)cc1: Nc1ccc(C(O)C=CC(O)=C2CC2)cc1; 21.3; 21.1; <1